**Bonds broken and formed (calculated, gas phase, 298.15 K, bond dissociation enthalpies in kJ/mol, machine-learned potential, ±2 kJ/mol)**

CC(C)(C)c1cc2ccccc2o1 + bromine (BrBr) → CC(C)(C)c1cc2ccc(Br)cc2o1 + hydrogen bromide (Br); broken C-H in CC(C)(C)c1cc2ccccc2o1 473.0, Br-Br in bromine (BrBr) 192.5; formed C-Br in CC(C)(C)c1cc2ccc(Br)cc2o1 343.9, H-Br in hydrogen bromide (Br) 364.7; ΔH 665.5 - 708.6 = -43.1 kJ/mol

CC(=O)COC(=O)C(N)Br + hydrogen fluoride (F) → CC(=O)COC(=O)C(N)F + hydrogen bromide (Br); broken C-Br in CC(=O)COC(=O)C(N)Br 221.0, F-H in hydrogen fluoride (F) 570.3; formed C-F in CC(=O)COC(=O)C(N)F 406.0, Br-H in hydrogen bromide (Br) 364.7; ΔH 791.3 - 770.7 = 20.6 kJ/mol

CC(C)c1cccnc1Cl + chlorine (ClCl) → Clc1cccnc1Cl + CC(C)Cl; broken C-C in CC(C)c1cccnc1Cl 428.1, Cl-Cl in chlorine (ClCl) 242.0; formed C-Cl in Clc1cccnc1Cl 400.5, C-Cl in CC(C)Cl 356.8; ΔH 670.1 - 757.3 = -87.2 kJ/mol

Cc1ccc(Cl)nc1 + hydrogen peroxide (OO) → Cc1cnc(Cl)c(O)c1 + water (O); broken C-H in Cc1ccc(Cl)nc1 477.8, O-O in hydrogen peroxide (OO) 209.5; formed C-O in Cc1cnc(Cl)c(O)c1 479.9, H-O in water (O) 496.4; ΔH 687.3 - 976.3 = -289.0 kJ/mol

COCC(=O)N(C)COC + water (O) → COCN(C)C(=O)O + dimethyl ether (COC); broken C-C in COCC(=O)N(C)COC 333.3, O-H in water (O) 496.4; formed C-O in COCN(C)C(=O)O 449.9, C-H in dimethyl ether (COC) 402.0; ΔH 829.7 - 851.9 = -22.2 kJ/mol

C=CCC1C=CCOO1 + ammonia (N) → C=CN + CC1C=CCOO1; broken C-C in C=CCC1C=CCOO1 427.0, N-H in ammonia (N) 448.6; formed C-N in C=CN 427.3, C-H in CC1C=CCOO1 433.2; ΔH 875.6 - 860.5 = 15.1 kJ/mol